Electron affinities of radicals, calculated (gas phase, 298.15 K, ±2 kJ/mol)

{"radical": "CN(C)N1CC[CH]C1=O", "anion": "CN(C)N1CC[CH-]C1=O", "electron_affinity_kj_per_mol": 152}
{"radical": "CC=CCOP([O])(=O)O", "anion": "CC=CCOP(=O)([O-])O", "electron_affinity_kj_per_mol": 422}
{"radical": "FC[S]", "anion": "FC[S-]", "electron_affinity_kj_per_mol": 229}
{"radical": "CC(C)(C)CC=CC[S]", "anion": "CC(C)(C)CC=CC[S-]", "electron_affinity_kj_per_mol": 210}
{"radical": "CC(C)(C)C[N]CCO", "anion": "CC(C)(C)C[N-]CCO", "electron_affinity_kj_per_mol": 129}
{"radical": "CC(C)(C)CNCC[O]", "anion": "CC(C)(C)CNCC[O-]", "electron_affinity_kj_per_mol": 203}